Conformers (computed, gas phase, atoms numbered as in the SMILES, hydrogens last, ±0.4 kJ/mol):

**CC(C)(C)N(c1cncnc1)c1cnnnc1B(O)O**

conformer: shape | relative energy (kJ/mol)
1: C1-C2-N5-C6 167°; C2-N5-C6-C7 100°; C2-N5-C12-C13 -26°; N16-C17-B18-O19 165°; C17-B18-O19-H34 -176°; hydrogen bond O20-H···N16 2.13 Å | 0.0
2: C1-C2-N5-C6 42°; C2-N5-C6-C7 -153°; C2-N5-C12-C13 79°; N16-C17-B18-O19 6°; C17-B18-O19-H34 -2°; hydrogen bond O19-H···N16 2.12 Å | 5.9
3: C1-C2-N5-C6 72°; C2-N5-C6-C7 165°; C2-N5-C12-C13 91°; N16-C17-B18-O19 -3°; C17-B18-O19-H34 0°; hydrogen bond O19-H···N16 2.16 Å | 6.6
4: C1-C2-N5-C6 79°; C2-N5-C6-C7 87°; C2-N5-C12-C13 13°; N16-C17-B18-O19 -103°; C17-B18-O19-H34 176° | 25.9

**OB(O)c1cccc(OC(F)(F)F)c1**

1: H15-O1-B2-O3 -180°; O1-B2-O3-H16 0°; O1-B2-C4-C5 0°; C7-C8-O9-C10 -176°; C8-O9-C10-F11 59° | 0.0
2: H15-O1-B2-O3 0°; O1-B2-O3-H16 -179°; O1-B2-C4-C5 -177°; C7-C8-O9-C10 -1°; C8-O9-C10-F11 61° | 0.3
3: H15-O1-B2-O3 -180°; O1-B2-O3-H16 0°; O1-B2-C4-C5 -180°; C7-C8-O9-C10 2°; C8-O9-C10-F11 60° | 0.6

**C#Cc1cccc2ccc(C(C)C)cc12**

conformer: shape; relative energy (kJ/mol)
1: C9-C10-C11-C12 62°; 0.0
2: C9-C10-C11-C12 -118°; 1.6

**O/N=C/c1conn1**

conformer: shape | relative energy (kJ/mol)
1: H9-O1-N2-C3 180°; N2-C3-C4-C5 -1° | 0.0
2: H9-O1-N2-C3 -180°; N2-C3-C4-C5 -179° | 7.8

11
O/N=C/c1conn1 conformer 1, 0.0 kJ/mol
O -0.728 0.754 -2.737
N -0.048 0.693 -1.524
C -0.626 -0.122 -0.729
C -0.071 -0.333 0.594
C 1.025 0.169 1.220
O 1.096 -0.343 2.442
N -0.032 -1.218 2.572
N -0.672 -1.185 1.497
H -0.212 1.389 -3.239
H -1.522 -0.664 -1.011
H 1.790 0.858 0.916

11
O/N=C/c1conn1 conformer 2, 7.8 kJ/mol
O -1.053 -1.726 -2.198
N -0.280 -1.451 -1.072
C -0.456 -0.240 -0.707
C 0.243 0.286 0.446
C 0.180 1.525 0.998
O 0.986 1.584 2.050
N 1.588 0.273 2.146
N 1.141 -0.430 1.219
H -0.844 -2.646 -2.376
H -1.130 0.415 -1.251
H -0.375 2.410 0.745

**CC(=O)[C@@]1(Cl)O[C@@H](OC(F)(F)F)C[C@H]1NO**

1: C1-C2-C4-Cl5 -98°; O6-C7-O8-C9 -85°; C7-O8-C9-F10 177°; C13-C14-N15-O16 78°; C14-N15-O16-H25 -106° | 0.0
2: C1-C2-C4-Cl5 49°; O6-C7-O8-C9 -87°; C7-O8-C9-F10 -66°; C13-C14-N15-O16 -61°; C14-N15-O16-H25 -127° | 10.3
3: C1-C2-C4-Cl5 -128°; O6-C7-O8-C9 -85°; C7-O8-C9-F10 178°; C13-C14-N15-O16 -69°; C14-N15-O16-H25 -121° | 11.2
4: C1-C2-C4-Cl5 41°; O6-C7-O8-C9 -87°; C7-O8-C9-F10 -65°; C13-C14-N15-O16 -171°; C14-N15-O16-H25 -128° | 15.1

**CC(C)(Br)[C@@H]1S[C@@H](N(CCO)C2CCCCC2)[C@@H]2NCC[C@@H]21**

1: C1-C2-C5-S6 60°; S6-C7-N8-C9 -66°; C7-N8-C9-C10 -157°; N8-C9-C10-O11 169°; C9-C10-O11-H35 67°; N8 on C12 equatorial | 0.0
2: C1-C2-C5-S6 58°; S6-C7-N8-C9 73°; C7-N8-C9-C10 -101°; N8-C9-C10-O11 175°; C9-C10-O11-H35 67°; N8 on C12 equatorial | 5.7
3: C1-C2-C5-S6 177°; S6-C7-N8-C9 -148°; C7-N8-C9-C10 -70°; N8-C9-C10-O11 -176°; C9-C10-O11-H35 65°; N8 on C12 equatorial | 8.6
4: C1-C2-C5-S6 -61°; S6-C7-N8-C9 64°; C7-N8-C9-C10 -137°; N8-C9-C10-O11 53°; C9-C10-O11-H35 -38°; N8 on C12 equatorial; hydrogen bond O11-H···N8 2.28 Å | 10.8
5: C1-C2-C5-S6 -64°; S6-C7-N8-C9 68°; C7-N8-C9-C10 -95°; N8-C9-C10-O11 -52°; C9-C10-O11-H35 48°; N8 on C12 equatorial; hydrogen bond O11-H···N8 2.25 Å | 12.3